A distorted molecule: computed positions (Å) and forces (eV/Å, ±0.009); atoms in the order of the SMILES, hydrogens last

**CC(C)(C)/C=C\OC[SiH3]**

Energy above the relaxed shape: 1.946 eV

| atom | x (Å) | y (Å) | z (Å) | Fx (eV/Å) | Fy (eV/Å) | Fz (eV/Å) |
| --- | --- | --- | --- | --- | --- | --- |
| C1 | 0.733 | -2.562 | -1.624 | 0.005 | 0.036 | -0.016 |
| C2 | 0.213 | -1.316 | -0.908 | -0.010 | -0.035 | -0.008 |
| C3 | 0.108 | -0.169 | -1.917 | 0.042 | 0.007 | -0.023 |
| C4 | -1.173 | -1.614 | -0.329 | -0.024 | 0.034 | 0.015 |
| C5 | 1.180 | -0.959 | 0.199 | -0.023 | 0.051 | 0.013 |
| C6 | 1.095 | 0.076 | 1.037 | 0.118 | 0.012 | 0.023 |
| O7 | 0.061 | 0.968 | 1.015 | -0.294 | 0.443 | 0.043 |
| C8 | 0.283 | 2.139 | 1.800 | 2.181 | -0.858 | -0.344 |
| Si9 | -0.937 | 3.412 | 1.544 | -5.133 | -3.110 | 2.493 |
| H10 | 1.723 | -2.381 | -2.045 | 0.005 | -0.006 | -0.004 |
| H11 | 0.804 | -3.404 | -0.936 | 0.002 | -0.014 | 0.017 |
| H12 | 0.064 | -2.842 | -2.437 | -0.008 | -0.001 | 0.000 |
| H13 | -0.259 | 0.737 | -1.439 | -0.014 | 0.001 | 0.004 |
| H14 | -0.579 | -0.440 | -2.721 | -0.004 | -0.001 | 0.003 |
| H15 | 1.083 | 0.045 | -2.358 | -0.015 | -0.006 | 0.005 |
| H16 | -1.862 | -1.895 | -1.128 | 0.013 | 0.000 | 0.002 |
| H17 | -1.124 | -2.437 | 0.384 | 0.004 | -0.010 | 0.001 |
| H18 | -1.575 | -0.742 | 0.184 | -0.002 | -0.004 | 0.001 |
| H19 | 2.038 | -1.603 | 0.350 | -0.010 | 0.006 | 0.012 |
| H20 | 1.841 | 0.256 | 1.802 | 0.004 | -0.013 | 0.001 |
| H21 | 0.504 | 1.863 | 2.837 | -0.263 | 0.328 | -0.069 |
| H22 | 1.145 | 2.693 | 1.417 | 0.960 | -0.546 | 0.015 |
| H23 | -1.565 | 3.542 | 0.315 | -0.074 | 0.605 | -1.942 |
| H24 | -2.413 | 2.439 | 2.284 | 1.956 | 1.459 | -1.067 |
| H25 | -1.050 | 4.416 | 2.502 | 0.586 | 1.627 | 0.824 |